Bond dissociation enthalpies, computed (isolated molecules, 298.15 K, ±2 kJ/mol)

O=[N+]([O-])c1cccc(Cl)n1:

bond: radicals formed, bond dissociation enthalpy (kJ/mol)
- C-H: O=[N+]([O-])c1[c]ccc(Cl)n1 + [H] (hydrogen atom), 486.6
- C-H: O=[N+]([O-])c1cc[c]c(Cl)n1 + [H] (hydrogen atom), 483.6
- C-H: O=[N+]([O-])c1c[c]cc(Cl)n1 + [H] (hydrogen atom), 475.5
- C-Cl: O=[N+]([O-])c1ccc[c]n1 + [Cl] (chlorine atom), 388.7
- C-N: O=[N+][O-] + Clc1ccc[c]n1, 275.0

O=Cc1cccc(NCF)c1:

- C-H: O=Cc1[c]ccc(NCF)c1 + [H] (hydrogen atom), 478.7
- C-H: O=Cc1[c]c(NCF)ccc1 + [H] (hydrogen atom), 477.6
- C-H: O=Cc1cc[c]c(NCF)c1 + [H] (hydrogen atom), 472.6
- C-H: O=Cc1c[c]cc(NCF)c1 + [H] (hydrogen atom), 472.6
- C-F: [CH2]Nc1cccc(C=O)c1 + [F] (fluorine atom), 456.5
- C-N: O=Cc1c[c]ccc1 + [NH]CF, 428.8
- C-C: [CH]=O (formyl radical) + FCNc1c[c]ccc1, 415.4
- C-H: O=Cc1cccc(N[CH]F)c1 + [H] (hydrogen atom), 413.6
- N-H: O=Cc1cccc([N]CF)c1 + [H] (hydrogen atom), 389.7
- C-H: O=[C]c1cccc(NCF)c1 + [H] (hydrogen atom), 381.7
- C-N: [NH]c1cccc(C=O)c1 + [CH2]F, 341.5